# Bond dissociation enthalpies (calculated, gas phase, 298.15 K, from a machine-learned potential, ±2 kJ/mol)

## CS(=O)(=O)COCCN

bond: radicals formed; bond dissociation enthalpy (kJ/mol)
- C-S: [CH3] (methyl radical) + NCCOC[S](=O)=O; 298.4
- C-S: C[S](=O)=O + [CH2]OCCN; 283.3
- C-O: [CH2]S(C)(=O)=O + NCC[O]; 366.5
- C-O: CS(=O)(=O)C[O] + [CH2]CN; 377.6
- C-C: [CH2]OCS(C)(=O)=O + [CH2]N; 346.1
- C-N: [CH2]COCS(C)(=O)=O + [NH2] (amino radical); 365.7
- C-H: [CH2]S(=O)(=O)COCCN + [H] (hydrogen atom); 438.7
- C-H: CS(=O)(=O)[CH]OCCN + [H] (hydrogen atom); 398.6
- C-H: CS(=O)(=O)CO[CH]CN + [H] (hydrogen atom); 403.9
- C-H: CS(=O)(=O)COC[CH]N + [H] (hydrogen atom); 375.5
- N-H: CS(=O)(=O)COCC[NH] + [H] (hydrogen atom); 423.5

## CS(=O)(=O)COCCO

- C-S: [CH3] (methyl radical) + O=[S](=O)COCCO; 302.7
- C-S: C[S](=O)=O + [CH2]OCCO; 285.2
- C-O: [CH2]S(C)(=O)=O + [O]CCO; 369.3
- C-O: CS(=O)(=O)C[O] + [CH2]CO; 380.4
- C-C: [CH2]OCS(C)(=O)=O + [CH2]O; 367.1
- C-O: [CH2]COCS(C)(=O)=O + [OH] (hydroxyl radical); 404.6
- C-H: [CH2]S(=O)(=O)COCCO + [H] (hydrogen atom); 439.3
- C-H: CS(=O)(=O)[CH]OCCO + [H] (hydrogen atom); 396.8
- C-H: CS(=O)(=O)CO[CH]CO + [H] (hydrogen atom); 403.4
- C-H: CS(=O)(=O)COC[CH]O + [H] (hydrogen atom); 387.5
- O-H: CS(=O)(=O)COCC[O] + [H] (hydrogen atom); 452.5

## CS(=O)(=O)COCCl

- C-S: [CH3] (methyl radical) + O=[S](=O)COCCl; 301.5
- C-S: C[S](=O)=O + [CH2]OCCl; 283.6
- C-O: [CH2]S(C)(=O)=O + [O]CCl; 359.8
- C-O: CS(=O)(=O)C[O] + [CH2]Cl; 367.6
- C-Cl: [CH2]OCS(C)(=O)=O + [Cl] (chlorine atom); 351.7
- C-H: [CH2]S(=O)(=O)COCCl + [H] (hydrogen atom); 438.6
- C-H: CS(=O)(=O)[CH]OCCl + [H] (hydrogen atom); 413.6
- C-H: CS(=O)(=O)CO[CH]Cl + [H] (hydrogen atom); 413.9